Conformers (computed, gas phase, atoms numbered as in the SMILES, hydrogens last, ±0.1 kcal/mol)

**O/N=C/[C@@]12CCCC[C@H]1NCC2**

| conformer | shape | ΔE (kcal/mol) |
| --- | --- | --- |
| 1 | H13-O1-N2-C3 178°; N2-C3-C4-C5 149°; C3 on C4 axial; C12 on C4 equatorial; N10 on C9 equatorial | 0.00 |
| 2 | H13-O1-N2-C3 180°; N2-C3-C4-C5 24°; C3 on C4 axial; C12 on C4 equatorial; N10 on C9 equatorial | 0.20 |
| 3 | H13-O1-N2-C3 -179°; N2-C3-C4-C5 -145°; C3 on C4 axial; C12 on C4 equatorial; N10 on C9 equatorial | 0.39 |
| 4 | H13-O1-N2-C3 179°; N2-C3-C4-C5 18°; C3 on C4 axial; C12 on C4 equatorial; N10 on C9 equatorial | 1.01 |
| 5 | H13-O1-N2-C3 -179°; N2-C3-C4-C5 -146° | 5.53 |

**O/N=C\[C@@]12CCCC[C@@H]1NCC2**

| conformer | shape | ΔE (kcal/mol) |
| --- | --- | --- |
| 1 | H13-O1-N2-C3 179°; N2-C3-C4-C5 71°; C3 on C4 axial; C12 on C4 equatorial; N10 on C9 axial | 0.00 |
| 2 | H13-O1-N2-C3 179°; N2-C3-C4-C5 69°; C3 on C4 axial; C12 on C4 equatorial; N10 on C9 axial | 0.33 |
| 3 | H13-O1-N2-C3 179°; N2-C3-C4-C5 63°; C3 on C4 equatorial; C12 on C4 axial; N10 on C9 equatorial | 0.89 |
| 4 | H13-O1-N2-C3 -179°; N2-C3-C4-C5 -62°; C3 on C4 equatorial; C12 on C4 axial; N10 on C9 equatorial | 2.37 |
| 5 | H13-O1-N2-C3 180°; N2-C3-C4-C5 64° | 3.14 |

**O/N=C\[C@@]12CCCC[C@H]1NCC2**

| conformer | shape | ΔE (kcal/mol) |
| --- | --- | --- |
| 1 | H13-O1-N2-C3 179°; N2-C3-C4-C5 63°; C3 on C4 axial; C12 on C4 equatorial; N10 on C9 equatorial | 0.00 |
| 2 | H13-O1-N2-C3 -12°; N2-C3-C4-C5 -146°; C3 on C4 axial; C12 on C4 equatorial; N10 on C9 equatorial; hydrogen bond O1-H···N10 1.69 Å | 1.49 |
| 3 | H13-O1-N2-C3 180°; N2-C3-C4-C5 -139°; C3 on C4 axial; C12 on C4 equatorial; N10 on C9 equatorial; hydrogen bond N10-H···O1 2.03 Å | 3.95 |
| 4 | H13-O1-N2-C3 180°; N2-C3-C4-C5 63° | 5.41 |